**Conformers, computed (gas phase, atoms numbered as in the SMILES, hydrogens last, machine-learned potential, ±0.4 kJ/mol)**

**NC/C=C\C(=O)CS**

| conformer | shape | relative energy (kJ/mol) |
| --- | --- | --- |
| 1 | H9-N1-C2-C3 73°; N1-C2-C3-C4 -162°; C3-C4-C5-O6 -14°; C4-C5-C7-S8 73°; C5-C7-S8-H17 59° | 0.00 |
| 2 | H9-N1-C2-C3 -54°; N1-C2-C3-C4 -80°; C3-C4-C5-O6 17°; C4-C5-C7-S8 70°; C5-C7-S8-H17 60° | 0.64 |
| 3 | H9-N1-C2-C3 -171°; N1-C2-C3-C4 -87°; C3-C4-C5-O6 24°; C4-C5-C7-S8 -75°; C5-C7-S8-H17 -59° | 0.79 |
| 4 | H9-N1-C2-C3 169°; N1-C2-C3-C4 176°; C3-C4-C5-O6 3°; C4-C5-C7-S8 180°; C5-C7-S8-H17 0° | 0.97 |
| 5 | H9-N1-C2-C3 64°; N1-C2-C3-C4 -81°; C3-C4-C5-O6 19°; C4-C5-C7-S8 177°; C5-C7-S8-H17 6° | 1.52 |

**CC(=O)Nc1ccc2c(c1)[C@H](N)[C@H](S(N)(=O)=O)CC2**

| conformer | shape | relative energy (kJ/mol) |
| --- | --- | --- |
| 1 | C1-C2-N4-C5 -177°; C2-N4-C5-C6 -175°; C9-C11-N12-H28 22°; C11-C13-S14-N15 -80°; C13-S14-N15-H31 -79°; hydrogen bond N15-H···N12 2.22 Å | 0.00 |
| 2 | C1-C2-N4-C5 -179°; C2-N4-C5-C6 -173°; C9-C11-N12-H28 74°; C11-C13-S14-N15 -76°; C13-S14-N15-H31 76° | 4.26 |
| 3 | C1-C2-N4-C5 176°; C2-N4-C5-C6 1°; C9-C11-N12-H28 92°; C11-C13-S14-N15 -74°; C13-S14-N15-H31 -79°; hydrogen bond N15-H···N12 2.17 Å | 4.46 |
| 4 | C1-C2-N4-C5 -177°; C2-N4-C5-C6 0°; C9-C11-N12-H28 -66°; C11-C13-S14-N15 162°; C13-S14-N15-H31 125° | 9.17 |
| 5 | C1-C2-N4-C5 -178°; C2-N4-C5-C6 -2°; C9-C11-N12-H28 -163°; C11-C13-S14-N15 59°; C13-S14-N15-H31 114°; hydrogen bond N12-H···O17 2.15 Å | 11.31 |